Conformers (calculated, isolated molecules, atoms numbered as in the SMILES, hydrogens last, from a machine-learned potential, ±0.1 kcal/mol)

CC(=O)N[C@H]1CCN(C2CC2)C1:

| conformer | shape | ΔE (kcal/mol) |
| --- | --- | --- |
| 1 | C1-C2-N4-C5 -175°; C2-N4-C5-C6 86°; C7-N8-C9-C10 156° | 0.00 |
| 2 | C1-C2-N4-C5 172°; C2-N4-C5-C6 161°; C7-N8-C9-C10 155° | 0.37 |
| 3 | C1-C2-N4-C5 -177°; C2-N4-C5-C6 78°; C7-N8-C9-C10 -155° | 1.41 |

CC(=O)CNC(=O)CC1CC1:

| conformer | shape | ΔE (kcal/mol) |
| --- | --- | --- |
| 1 | C1-C2-C4-N5 177°; C2-C4-N5-C6 -176°; C4-N5-C6-O7 0°; N5-C6-C8-C9 -121°; C6-C8-C9-C10 156° | 0.00 |
| 2 | C1-C2-C4-N5 -178°; C2-C4-N5-C6 -175°; C4-N5-C6-O7 -3°; N5-C6-C8-C9 -114°; C6-C8-C9-C10 156° | 0.00 |
| 3 | C1-C2-C4-N5 -178°; C2-C4-N5-C6 -166°; C4-N5-C6-O7 -5°; N5-C6-C8-C9 -113°; C6-C8-C9-C10 86° | 0.04 |
| 4 | C1-C2-C4-N5 163°; C2-C4-N5-C6 -72°; C4-N5-C6-O7 -14°; N5-C6-C8-C9 9°; C6-C8-C9-C10 -80° | 0.28 |
| 5 | C1-C2-C4-N5 32°; C2-C4-N5-C6 -93°; C4-N5-C6-O7 1°; N5-C6-C8-C9 21°; C6-C8-C9-C10 -85° | 1.23 |

CC(C)(C)[C@H]1CCCCSC1:

| conformer | shape | ΔE (kcal/mol) |
| --- | --- | --- |
| 1 | C1-C2-C5-C6 49° | 0.00 |
| 2 | C1-C2-C5-C6 -60° | 0.58 |
| 3 | C1-C2-C5-C6 -71° | 1.84 |
| 4 | C1-C2-C5-C6 169° | 2.62 |